Conformers (calculated, isolated molecules, atoms numbered as in the SMILES, hydrogens last, ±0.004 eV)

CNc1ccccc1CCO[Si](C)(C)CS(C)(=O)=O

conformer: shape | relative energy (eV)
1: C1-N2-C3-C4 -9°; C7-C8-C9-C10 91°; C8-C9-C10-O11 67°; C9-C10-O11-Si12 -127°; C10-O11-Si12-C13 -58°; hydrogen bond N2-H···O11 2.14 Å | 0.000
2: C1-N2-C3-C4 9°; C7-C8-C9-C10 -90°; C8-C9-C10-O11 -62°; C9-C10-O11-Si12 126°; C10-O11-Si12-C13 -178°; hydrogen bond N2-H···O11 2.14 Å | 0.027
3: C1-N2-C3-C4 16°; C7-C8-C9-C10 -93°; C8-C9-C10-O11 175°; C9-C10-O11-Si12 128°; C10-O11-Si12-C13 33°; hydrogen bond N2-H···O19 2.03 Å | 0.089
4: C1-N2-C3-C4 5°; C7-C8-C9-C10 -86°; C8-C9-C10-O11 -66°; C9-C10-O11-Si12 123°; C10-O11-Si12-C13 47° | 0.107
5: C1-N2-C3-C4 15°; C7-C8-C9-C10 -94°; C8-C9-C10-O11 62°; C9-C10-O11-Si12 -125°; C10-O11-Si12-C13 -68° | 0.188

CNc1ccccc1CNc1cc(C(F)(F)NC)c(O)nn1

1: C1-N2-C3-C4 -11°; C7-C8-C9-N10 114°; C8-C9-N10-C11 -177°; C9-N10-C11-C12 166°; C12-C13-C14-F15 -4° | 0.000
2: C1-N2-C3-C4 -11°; C7-C8-C9-N10 127°; C8-C9-N10-C11 -78°; C9-N10-C11-C12 40°; C12-C13-C14-F15 -5° | 0.021
3: C1-N2-C3-C4 10°; C7-C8-C9-N10 -78°; C8-C9-N10-C11 -78°; C9-N10-C11-C12 168°; C12-C13-C14-F15 2°; hydrogen bond N2-H···N22 2.00 Å | 0.038
4: C1-N2-C3-C4 11°; C7-C8-C9-N10 -128°; C8-C9-N10-C11 67°; C9-N10-C11-C12 -70°; C12-C13-C14-F15 135° | 0.115
5: C1-N2-C3-C4 12°; C7-C8-C9-N10 -115°; C8-C9-N10-C11 175°; C9-N10-C11-C12 -166°; C12-C13-C14-F15 -135° | 0.162

CNc1ccccc1F

conformer: shape; relative energy (eV)
1: C1-N2-C3-C4 19°; 0.000
2: C1-N2-C3-C4 -136°; 0.139

CNc1ccccc1OCF

conformer: shape | relative energy (eV)
1: C1-N2-C3-C4 -18°; C7-C8-O9-C10 -23°; C8-O9-C10-F11 81° | 0.000
2: C1-N2-C3-C4 18°; C7-C8-O9-C10 -81°; C8-O9-C10-F11 -79° | 0.027
3: C1-N2-C3-C4 20°; C7-C8-O9-C10 80°; C8-O9-C10-F11 -80° | 0.031
4: C1-N2-C3-C4 -17°; C7-C8-O9-C10 -76°; C8-O9-C10-F11 -79° | 0.057
5: C1-N2-C3-C4 117°; C7-C8-O9-C10 103°; C8-O9-C10-F11 -77° | 0.169

CNc1ccccc1S(=O)(=O)[C@H]1CCC[C@H](F)C[C@H]2CCC[C@@H]21

1: C1-N2-C3-C4 12°; C7-C8-S9-O10 -141°; C8-S9-C12-C13 163°; hydrogen bond N2-H···O10 2.00 Å | 0.000
2: C1-N2-C3-C4 -11°; C7-C8-S9-O10 8°; C8-S9-C12-C13 50°; hydrogen bond N2-H···O11 2.02 Å | 0.027
3: C1-N2-C3-C4 -11°; C7-C8-S9-O10 12°; C8-S9-C12-C13 52°; hydrogen bond N2-H···O11 1.99 Å | 0.063
4: C1-N2-C3-C4 -12°; C7-C8-S9-O10 163°; C8-S9-C12-C13 -59°; hydrogen bond N2-H···O10 1.90 Å | 0.119
5: C1-N2-C3-C4 11°; C7-C8-S9-O10 -141°; C8-S9-C12-C13 160°; hydrogen bond N2-H···O10 2.00 Å | 0.146